Bond strengths (computed, gas phase, 298.15 K, some bonds left out, ±0.5 kcal/mol)

**C#CCCC(Cl)CF**

bond: radicals formed; bond dissociation enthalpy (kcal/mol)
C-C: [C]#C + [CH2]CC(Cl)CF; 125.1
C-C: C#C[CH2] + [CH2]C(Cl)CF; 79.5
C-C: C#CC[CH2] + FC[CH]Cl; 89.8
C-Cl: C#CCC[CH]CF + chlorine atom ([Cl]); 84.9
C-C: C#CCC[CH]Cl + [CH2]F; 89.5
C-F: C#CCCC([CH2])Cl + fluorine atom ([F]); 111.0
C-H: [C]#CCCC(Cl)CF + hydrogen atom ([H]); 132.6
C-H: C#C[CH]CC(Cl)CF + hydrogen atom ([H]); 89.3
C-H: C#CC[CH]C(Cl)CF + hydrogen atom ([H]); 100.2
C-H: C#CCC[C](Cl)CF + hydrogen atom ([H]); 96.7
C-H: C#CCCC(Cl)[CH]F + hydrogen atom ([H]); 98.5

**CC(C)C1CC(Cl)NC1NC(=O)c1ccccc1**

C-C: methyl radical ([CH3]) + C[CH]C1CC(Cl)NC1NC(=O)c1ccccc1; 88.9
C-C: isopropyl radical (C[CH]C) + O=C(NC1[CH]CC(Cl)N1)c1ccccc1; 87.0
C-Cl: CC(C)C1C[CH]NC1NC(=O)c1ccccc1 + chlorine atom ([Cl]); 84.5
C-N: CC(C)C1[CH]NC(Cl)C1 + [NH]C(=O)c1ccccc1; 92.8
C-N: CC(C)C1CC(Cl)NC1[NH] + O=[C]c1ccccc1; 98.3
C-C: CC(C)C1CC(Cl)NC1N[C]=O + phenyl radical ([c]1ccccc1); 101.5
C-H: [CH2]C(C)C1CC(Cl)NC1NC(=O)c1ccccc1 + hydrogen atom ([H]); 101.9
C-H: C[C](C)C1CC(Cl)NC1NC(=O)c1ccccc1 + hydrogen atom ([H]); 97.6
C-H: CC(C)[C]1CC(Cl)NC1NC(=O)c1ccccc1 + hydrogen atom ([H]); 96.8
C-H: CC(C)C1C[C](Cl)NC1NC(=O)c1ccccc1 + hydrogen atom ([H]); 96.7
N-H: CC(C)C1CC(Cl)[N]C1NC(=O)c1ccccc1 + hydrogen atom ([H]); 101.7
C-H: CC(C)C1CC(Cl)N[C]1NC(=O)c1ccccc1 + hydrogen atom ([H]); 95.4
N-H: CC(C)C1CC(Cl)NC1[N]C(=O)c1ccccc1 + hydrogen atom ([H]); 107.0
C-H: CC(C)C1CC(Cl)NC1NC(=O)c1[c]cccc1 + hydrogen atom ([H]); 110.9
C-H: CC(C)C1CC(Cl)NC1NC(=O)c1c[c]ccc1 + hydrogen atom ([H]); 112.7
C-H: CC(C)C1CC(Cl)NC1NC(=O)c1cc[c]cc1 + hydrogen atom ([H]); 112.9

**CC(C)c1coc(C#N)n1**

C-C: methyl radical ([CH3]) + C[CH]c1coc(C#N)n1; 78.8
C-C: isopropyl radical (C[CH]C) + N#Cc1n[c]co1; 111.0
C-C: CC(C)c1co[c]n1 + [C]#N; 133.3
C-H: [CH2]C(C)c1coc(C#N)n1 + hydrogen atom ([H]); 102.8
C-H: C[C](C)c1coc(C#N)n1 + hydrogen atom ([H]); 86.9
C-H: CC(C)c1[c]oc(C#N)n1 + hydrogen atom ([H]); 121.9